Computed electron affinities of radicals (isolated molecules, 298.15 K, machine-learned potential, ±2 kJ/mol)

radical	anion	electron affinity (kJ/mol)
[CH2]C(=O)OCSC(C)=O	[CH2-]C(=O)OCSC(C)=O	203.8
[CH2]C(=O)SCOC(C)=O	[CH2-]C(=O)SCOC(C)=O	237.9